Bond lengths and angles (computed, gas phase, atoms numbered as in the SMILES, hydrogens last):

C[S@](=O)CB[C@H]1CO1

| bond | length (Å) |
| --- | --- |
| C1-S2 | 1.796 |
| S2=O3 | 1.490 |
| S2-C4 | 1.807 |
| C4-B5 | 1.576 |
| B5-C6 | 1.537 |
| C6-C7 | 1.492 |
| C7-O8 | 1.408 |
| O8-C6 | 1.449 |
| C1-H9 | 1.087 |
| C1-H10 | 1.089 |
| C1-H11 | 1.087 |
| C4-H12 | 1.093 |
| C4-H13 | 1.090 |
| B5-H14 | 1.191 |
| C6-H15 | 1.083 |
| C7-H16 | 1.083 |
| C7-H17 | 1.082 |

| angle | value (degrees) |
| --- | --- |
| C1-S2-O3 | 106.9 |
| C1-S2-C4 | 98.2 |
| O3-S2-C4 | 105.2 |
| S2-C4-B5 | 109.4 |
| C4-B5-C6 | 120.4 |
| B5-C6-C7 | 114.1 |
| B5-C6-O8 | 118.3 |
| C7-C6-O8 | 57.2 |
| C6-C7-O8 | 59.8 |
| C7-O8-C6 | 63.0 |

C[S@](=O)CBCC#N

| bond | length (Å) |
| --- | --- |
| C1-S2 | 1.792 |
| S2=O3 | 1.486 |
| S2-C4 | 1.798 |
| C4-B5 | 1.570 |
| B5-C6 | 1.568 |
| C6-C7 | 1.456 |
| C7#N8 | 1.156 |
| C1-H9 | 1.088 |
| C1-H10 | 1.089 |
| C1-H11 | 1.087 |
| C4-H12 | 1.096 |
| C4-H13 | 1.095 |
| B5-H14 | 1.189 |
| C6-H15 | 1.097 |
| C6-H16 | 1.093 |

| angle | value (degrees) |
| --- | --- |
| C1-S2-O3 | 106.7 |
| C1-S2-C4 | 97.4 |
| O3-S2-C4 | 105.7 |
| S2-C4-B5 | 114.2 |
| C4-B5-C6 | 122.2 |
| B5-C6-C7 | 115.2 |
| C6-C7-N8 | 178.6 |

C[S@](=O)CBc1ccccc1

| bond | length (Å) |
| --- | --- |
| C1-S2 | 1.799 |
| S2=O3 | 1.481 |
| S2-C4 | 1.805 |
| C4-B5 | 1.568 |
| B5-C6 | 1.539 |
| C6:C7 | 1.406 |
| C7:C8 | 1.387 |
| C8:C9 | 1.393 |
| C9:C10 | 1.392 |
| C10:C11 | 1.388 |
| C11:C6 | 1.405 |
| C1-H12 | 1.087 |
| C1-H13 | 1.090 |
| C1-H14 | 1.089 |
| C4-H15 | 1.096 |
| C4-H16 | 1.092 |
| B5-H17 | 1.196 |
| C7-H18 | 1.082 |
| C8-H19 | 1.081 |
| C9-H20 | 1.081 |
| C10-H21 | 1.081 |
| C11-H22 | 1.082 |

| angle | value (degrees) |
| --- | --- |
| C1-S2-O3 | 106.0 |
| C1-S2-C4 | 95.7 |
| O3-S2-C4 | 107.6 |
| S2-C4-B5 | 112.3 |
| C4-B5-C6 | 124.1 |
| B5-C6-C7 | 122.9 |
| B5-C6-C11 | 119.3 |
| C7-C6-C11 | 117.8 |
| C6-C7-C8 | 121.2 |
| C7-C8-C9 | 119.8 |
| C8-C9-C10 | 120.3 |
| C9-C10-C11 | 119.6 |
| C10-C11-C6 | 121.4 |

CSBCCCO

| bond | length (Å) |
| --- | --- |
| C1-S2 | 1.811 |
| S2-B3 | 1.783 |
| B3-C4 | 1.581 |
| C4-C5 | 1.536 |
| C5-C6 | 1.510 |
| C6-O7 | 1.429 |
| C1-H8 | 1.086 |
| C1-H9 | 1.086 |
| C1-H10 | 1.086 |
| B3-H11 | 1.192 |
| C4-H12 | 1.093 |
| C4-H13 | 1.092 |
| C5-H14 | 1.091 |
| C5-H15 | 1.091 |
| C6-H16 | 1.093 |
| C6-H17 | 1.092 |
| O7-H18 | 0.958 |

| angle | value (degrees) |
| --- | --- |
| C1-S2-B3 | 103.4 |
| S2-B3-C4 | 117.7 |
| B3-C4-C5 | 111.8 |
| C4-C5-C6 | 110.5 |
| C5-C6-O7 | 106.7 |